Geometry (calculated, isolated molecules, Å, at the energy minimum)

20
C7H10N2O
H 0.561 3.122 -0.741
C -1.380 1.475 0.880
C 0.543 2.046 -0.763
C 0.727 -2.411 0.304
C -1.737 2.702 1.274
H -2.545 2.844 1.975
C -0.386 -1.461 -0.095
O 1.527 -2.649 -0.854
H -1.234 3.587 0.909
H -1.925 0.629 1.283
H -1.087 -1.376 0.734
C -0.311 1.164 -0.055
H 2.259 -3.216 -0.610
H 1.664 -0.625 -1.759
H 1.329 -1.969 1.101
N 1.115 0.098 -1.330
N 1.407 1.396 -1.529
H 0.298 -3.349 0.664
C 0.102 -0.098 -0.456
H -0.929 -1.905 -0.933

Structure: C=Cc1cn[nH]c1CCO

21
C7H11N3
H 1.128 -3.730 0.175
H -0.918 0.690 -0.310
C -1.380 -2.167 -0.109
C 0.004 -1.793 0.105
H -2.397 -0.441 0.603
N 2.260 -2.002 0.390
H -0.851 2.975 -1.044
H -0.572 3.317 0.667
H 0.520 3.968 -0.562
H -1.532 -3.162 -0.513
C -2.463 -1.415 0.139
H 1.527 2.016 0.610
H 2.588 0.012 0.489
C 0.556 -0.522 0.218
C -0.083 3.107 -0.282
C 1.124 -2.652 0.213
H 1.317 1.693 -1.113
C 0.780 1.868 -0.173
N 1.886 -0.694 0.383
N -0.042 0.722 0.192
H -3.451 -1.791 -0.077

Structure: C=Cc1cn[nH]c1NCC

18
C7H6BrN3O
H -1.483 1.554 3.257
H 1.807 -1.056 1.167
N -1.517 1.244 2.304
C 2.834 -0.752 -0.639
H -2.333 1.374 1.734
C -0.592 0.233 0.340
H 3.792 -1.045 -0.238
C 1.740 -0.780 0.127
N -1.779 0.537 -0.206
H 2.809 -0.413 -1.666
H 0.755 -1.289 -2.323
N -1.107 -0.431 -2.262
C 0.411 -0.414 -0.386
Br -3.622 0.660 -2.223
C 0.059 -0.738 -1.703
C -0.425 0.653 1.784
O 0.609 0.463 2.398
C -1.958 0.201 -1.467

Structure: C=Cc1cnc(Br)nc1C(N)=O

25
C10H10N2O3
H 0.728 2.272 3.174
H 2.072 2.056 4.435
H -0.834 -3.141 -3.663
H -1.141 2.970 0.277
N 0.412 0.823 1.079
C 0.493 -0.728 -0.729
C -0.093 0.354 -0.059
C -1.582 -2.650 -3.047
H -2.023 -1.823 -3.597
O 0.433 -0.946 -3.102
H -2.343 -3.353 -2.729
N 1.581 -1.331 -0.253
H 2.967 0.180 3.167
O -1.806 0.653 -1.642
O -0.987 -2.157 -1.838
C 2.075 -0.853 0.885
C -0.022 -1.261 -2.037
C 2.090 0.710 2.819
C 1.503 0.225 1.566
H 2.959 -1.341 1.275
C -1.882 2.176 0.194
C -1.318 1.035 -0.600
H -2.109 1.853 1.209
H -2.775 2.540 -0.303
C 1.602 1.738 3.517

Structure: C=Cc1cnc(C(=O)OC)c(C(C)=O)n1

36
C13H17N5O
N -1.359 -1.090 3.690
H 1.737 -1.828 1.256
H 0.742 1.402 -4.795
C -0.730 -0.834 0.994
H -0.755 0.380 6.499
C -0.034 0.616 4.402
H 1.758 1.394 3.927
N -0.817 1.356 -3.414
C 1.141 -1.087 -0.701
H 3.276 -3.530 0.507
C -0.482 -0.193 3.314
C -0.111 -0.555 -0.347
C 2.738 -2.928 -0.211
H -1.756 0.637 -0.982
H -2.375 2.186 -2.281
C 1.628 -0.730 -1.955
H 0.199 0.864 1.770
H 0.974 2.212 5.115
N 0.852 1.698 4.256
C -0.201 0.536 -2.499
N 0.996 0.041 -2.838
O -1.524 -0.890 5.067
C 1.893 -1.974 0.194
C -2.216 1.672 -3.227
H -2.527 2.343 -4.023
N -0.012 -0.091 2.024
H -2.856 0.783 -3.251
H 2.905 -3.137 -1.259
H 2.606 -1.082 -2.265
H -0.626 0.411 -5.302
C -0.785 0.249 -1.248
H -1.792 -0.573 0.981
C -0.722 0.122 5.455
H -0.764 2.182 -5.311
H -0.664 -1.893 1.242
C -0.339 1.331 -4.784

Structure: C=Cc1cnc(N(C)C)cc1CNc1nocc1N

43
C14H24N4O
H -1.561 1.492 -2.433
C 1.912 -0.120 -0.649
H 3.029 -0.757 1.051
H -0.532 1.937 -3.793
H -2.328 2.237 2.906
C -2.421 -2.563 -2.402
H 4.470 -1.885 -2.180
H 0.388 -0.949 3.386
H 3.069 0.063 -2.476
H -3.255 -1.886 -2.578
H -0.938 1.687 -0.303
H -1.780 0.295 4.383
H -0.707 -1.722 4.330
H -0.295 2.725 -2.226
H -0.373 2.397 4.104
C 0.378 -0.369 -3.263
C -1.156 -1.782 -2.144
C -0.059 1.126 -0.038
O -0.885 -0.993 -3.296
C 0.749 0.589 -1.035
N 1.339 0.203 1.687
C 2.930 -0.569 -1.605
C -1.763 2.081 1.991
H -0.557 0.597 5.612
N -0.049 -0.958 4.300
H -1.566 3.058 1.536
H -2.658 -3.190 -1.544
H 0.554 -0.031 -4.282
C -0.099 1.420 3.699
N 0.452 0.783 -2.389
H 1.142 -1.089 -2.973
H -2.303 -3.198 -3.278
H 3.568 -2.337 -0.633
C -0.546 1.786 -2.715
C 0.257 0.902 1.315
C 2.127 -0.259 0.717
H -1.267 -1.143 -1.264
C -0.699 0.323 4.563
H 0.986 1.337 3.714
N -0.551 1.368 2.315
H -0.310 -2.454 -1.959
H -2.389 1.504 1.309
C 3.697 -1.655 -1.463

Structure: C=Cc1cnc(N(C)CCN)cc1N(C)COCC